## Heats of reaction, computed (isolated molecules, 298.15 K, machine-learned potential, ±3 kJ/mol)

{"reaction": "O=C(O)c1ccnc(O)n1 + O[N+](=O)[O-] (nitric acid) -> O=C(O)c1nc(O)ncc1[N+](=O)[O-] + O (water)", "delta_h_kj_per_mol": -74, "gibbs_energy_of_reaction_kj_per_mol": -69}
{"reaction": "O=C(O)c1ccnc(S)n1 + CO (methanol) -> COC(=O)c1ccnc(S)n1 + O (water)", "delta_h_kj_per_mol": -11, "gibbs_energy_of_reaction_kj_per_mol": -7}
{"reaction": "O=C(O)c1nccc(-c2ccccc2)n1 + CO (methanol) -> COC(=O)c1nccc(-c2ccccc2)n1 + O (water)", "delta_h_kj_per_mol": -10, "gibbs_energy_of_reaction_kj_per_mol": -6}